# Computed proton affinities (isolated molecules, 298.15 K, ±1.9 kJ/mol)

## CC(OO)OC(F)(F)F

ion formed: atom; proton affinity (kJ/mol)
- CC(OC(F)(F)F)[OH+]O: O; 716.7
- CC(O[OH2+])OC(F)(F)F: O; 701.9

## CC(OO)P(C)C

- CC(OO)[PH+](C)C: P; 950.5
- CC([OH+]O)P(C)C: O; 783.3

## CC(OO)S(C)(=O)=O

- CC(OO)S(C)(=O)=[OH+]: O; 806.7

## CC(OO)S(C)=O

- CC(OO)S(C)=[OH+]: O; 887.5